Bonds broken and formed, computed (isolated molecules, 298.15 K, bond dissociation enthalpies in kJ/mol, machine-learned potential, ±2 kJ/mol):

NCC1CCNCC1N + S -> NCS + NC1CCCNC1: ΔH 17.4 kJ/mol
  broken: C-C in NCC1CCNCC1N 343.4, S-H in S 380.5
  formed: C-S in NCS 288.9, C-H in NC1CCCNC1 417.6

C#Cc1ncccn1 + F -> C#Cc1nccc(F)n1 + [H][H]: ΔH 55.0 kJ/mol
  broken: C-H in C#Cc1ncccn1 446.7, F-H in F 570.3
  formed: C-F in C#Cc1nccc(F)n1 526.6, H-H in [H][H] 435.4